Tautomers (calculated, gas phase, 298.15 K, from a machine-learned potential, ±0.02 eV):

tautomer A,tautomer B,ΔH (A to B) (eV),ΔG (A to B) (eV)
NC(=O)CC(=O)N=CC(=O)O,NC(=O)C=C(O)N=CC(=O)O,-0.049,-0.034
NC(=O)CC(=O)N=CC(=O)O,NC(O)=CC(=O)N=CC(=O)O,0.229,0.248
NC(=O)CC(=O)N=CC(=O)O,N=C(O)CC(=O)N=CC(=O)O,0.627,0.594
NC(=O)CC(=O)N=CC(=O)O,N=C(O)C=C(O)N=CC(=O)O,0.551,0.589
CC(=O)C1CCCCC1N(C)C,CC(O)=C1CCCCC1N(C)C,0.328,0.372
CC(=O)C1CCCCC1N(C)C,C=C(O)C1CCCCC1N(C)C,0.420,0.475
CC(=O)OCC(C)(C)CO,C=C(O)OCC(C)(C)CO,1.248,1.238
N#CCC(O)CC(=O)OO,N#CCC(O)C=C(O)OO,1.020,1.040
CS(=O)(=O)C1CC(CO)CCC1=O,CS(=O)(=O)C1=C(O)CCC(CO)C1,0.113,0.126
CS(=O)(=O)C1CC(CO)CCC1=O,CS(=O)(=O)C1CC(CO)CC=C1O,0.335,0.340
C=NOC(=O)CS(C)(=O)=O,C=NOC(O)=CS(C)(=O)=O,0.496,0.533
CC(=O)CC(C)(C)F,CC(O)=CC(C)(C)F,0.400,0.429
CC(=O)CC(C)(C)F,C=C(O)CC(C)(C)F,0.452,0.491
ON=C(CB(O)O)B(O)O,O=NC(CB(O)O)B(O)O,0.900,0.870